## Computed bond strengths (isolated molecules, 298.15 K, some bonds left out, ±2 kJ/mol)

### C=CC(N=C=O)c1ccc(C#N)cc1

bond	radicals formed	bond dissociation enthalpy (kJ/mol)
C-N	C=C[CH]c1ccc(C#N)cc1 + [N]=C=O	285
C-H	C=C[C](N=C=O)c1ccc(C#N)cc1 + [H] (hydrogen atom)	307
C-C	[CH]=C (vinyl radical) + N#Cc1ccc([CH]N=C=O)cc1	343
C-C	C=C[CH]N=C=O + N#Cc1cc[c]cc1	346
C-H	C=[C]C(N=C=O)c1ccc(C#N)cc1 + [H] (hydrogen atom)	460
C-H	[CH]=CC(N=C=O)c1ccc(C#N)cc1 + [H] (hydrogen atom)	467
C-H	C=CC(N=C=O)c1[c]cc(C#N)cc1 + [H] (hydrogen atom)	476
C-H	C=CC(N=C=O)c1c[c]c(C#N)cc1 + [H] (hydrogen atom)	480
C-C	C=CC(N=C=O)c1cc[c]cc1 + [C]#N	558

### O=S(=O)(Nc1cnccn1)c1ccccc1C(F)F

bond	radicals formed	bond dissociation enthalpy (kJ/mol)
N-S	O=[S](=O)c1ccccc1C(F)F + [NH]c1cnccn1	273
C-S	O=[S](=O)Nc1cnccn1 + FC(F)c1[c]cccc1	358
C-H	O=S(=O)(Nc1cnccn1)c1ccccc1[C](F)F + [H] (hydrogen atom)	406
N-H	O=S(=O)([N]c1cnccn1)c1ccccc1C(F)F + [H] (hydrogen atom)	417
C-N	[NH]S(=O)(=O)c1ccccc1C(F)F + [c]1cnccn1	443
C-C	O=S(=O)(Nc1cnccn1)c1[c]cccc1 + F[CH]F	445
C-F	O=S(=O)(Nc1cnccn1)c1ccccc1[CH]F + [F] (fluorine atom)	450
C-H	O=S(=O)(Nc1[c]nccn1)c1ccccc1C(F)F + [H] (hydrogen atom)	450
C-H	O=S(=O)(Nc1cnc[c]n1)c1ccccc1C(F)F + [H] (hydrogen atom)	454
C-H	O=S(=O)(Nc1cn[c]cn1)c1ccccc1C(F)F + [H] (hydrogen atom)	456
C-H	O=S(=O)(Nc1cnccn1)c1cc[c]cc1C(F)F + [H] (hydrogen atom)	475
C-H	O=S(=O)(Nc1cnccn1)c1c[c]ccc1C(F)F + [H] (hydrogen atom)	476
C-H	O=S(=O)(Nc1cnccn1)c1ccc[c]c1C(F)F + [H] (hydrogen atom)	478
C-H	O=S(=O)(Nc1cnccn1)c1[c]cccc1C(F)F + [H] (hydrogen atom)	480

### CC(C)(C)COc1cccc(CO)c1

bond	radicals formed	bond dissociation enthalpy (kJ/mol)
C-O	[CH2]C(C)(C)C + [O]c1cccc(CO)c1	288
C-O	[CH2]c1cccc(OCC(C)(C)C)c1 + [OH] (hydroxyl radical)	341
C-H	CC(C)(C)COc1cccc([CH]O)c1 + [H] (hydrogen atom)	352
C-C	C[C](C)C (tert-butyl radical) + [CH2]Oc1cccc(CO)c1	362
C-C	[CH3] (methyl radical) + C[C](C)COc1cccc(CO)c1	371
C-H	CC(C)(C)[CH]Oc1cccc(CO)c1 + [H] (hydrogen atom)	407
C-C	CC(C)(C)COc1c[c]ccc1 + [CH2]O	415
C-O	CC(C)(C)C[O] + OCc1c[c]ccc1	426
C-H	[CH2]C(C)(C)COc1cccc(CO)c1 + [H] (hydrogen atom)	429
O-H	CC(C)(C)COc1cccc(C[O])c1 + [H] (hydrogen atom)	439
C-H	CC(C)(C)COc1c[c]cc(CO)c1 + [H] (hydrogen atom)	471
C-H	CC(C)(C)COc1[c]c(CO)ccc1 + [H] (hydrogen atom)	473
C-H	CC(C)(C)COc1[c]ccc(CO)c1 + [H] (hydrogen atom)	473
C-H	CC(C)(C)COc1cc[c]c(CO)c1 + [H] (hydrogen atom)	476

### C#CCCN(C=O)Cc1ccc(N)cc1

bond	radicals formed	bond dissociation enthalpy (kJ/mol)
C-C	C#C[CH2] + [CH2]N(C=O)Cc1ccc(N)cc1	305
C-N	C#CCC[N]C=O + [CH2]c1ccc(N)cc1	343
C-H	C#CCCN([CH]c1ccc(N)cc1)C=O + [H] (hydrogen atom)	358
C-H	C#C[CH]CN(C=O)Cc1ccc(N)cc1 + [H] (hydrogen atom)	376
N-H	C#CCCN(C=O)Cc1ccc([NH])cc1 + [H] (hydrogen atom)	381
C-H	C#CCCN([C]=O)Cc1ccc(N)cc1 + [H] (hydrogen atom)	396
C-N	C#CCC[N]Cc1ccc(N)cc1 + [CH]=O (formyl radical)	400
C-N	C#CC[CH2] + Nc1ccc(C[N]C=O)cc1	400
C-H	C#CC[CH]N(C=O)Cc1ccc(N)cc1 + [H] (hydrogen atom)	402
C-C	C#CCCN([CH2])C=O + Nc1cc[c]cc1	410
C-N	C#CCCN(C=O)Cc1cc[c]cc1 + [NH2] (amino radical)	438
C-H	C#CCCN(C=O)Cc1[c]cc(N)cc1 + [H] (hydrogen atom)	472
C-H	C#CCCN(C=O)Cc1c[c]c(N)cc1 + [H] (hydrogen atom)	474
C-C	[C]#C + [CH2]CN(C=O)Cc1ccc(N)cc1	527
C-H	[C]#CCCN(C=O)Cc1ccc(N)cc1 + [H] (hydrogen atom)	557

### C#Cc1cc(S)on1

bond	radicals formed	bond dissociation enthalpy (kJ/mol)
S-H	C#Cc1cc([S])on1 + [H] (hydrogen atom)	329
C-S	C#Cc1c[c]on1 + [SH] (sulfanyl radical)	390
C-H	[C]#Cc1cc(S)on1 + [H] (hydrogen atom)	561

### C1=C(C2CO2)CC1c1ccccc1

bond	radicals formed	bond dissociation enthalpy (kJ/mol)
C-H	C1=C(C2CO2)C[C]1c1ccccc1 + [H] (hydrogen atom)	337
C-H	[CH]1C(C2CO2)=CC1c1ccccc1 + [H] (hydrogen atom)	386
C-C	[CH]1C=C(C2CO2)C1 + [c]1ccccc1 (phenyl radical)	393
C-H	C1=C([C]2CO2)CC1c1ccccc1 + [H] (hydrogen atom)	395
C-H	[CH]1OC1C1=CC(c2ccccc2)C1 + [H] (hydrogen atom)	432
C-C	[C]1=CC(c2ccccc2)C1 + [CH]1CO1	462
C-H	[C]1=C(C2CO2)CC1c1ccccc1 + [H] (hydrogen atom)	468
C-H	[c]1cccc(C2C=C(C3CO3)C2)c1 + [H] (hydrogen atom)	470
C-H	[c]1ccccc1C1C=C(C2CO2)C1 + [H] (hydrogen atom)	472
C-H	[c]1ccc(C2C=C(C3CO3)C2)cc1 + [H] (hydrogen atom)	472

### CC=C(CN)c1nnnc(C(C)C)c1C(=O)OC

bond	radicals formed	bond dissociation enthalpy (kJ/mol)
C-N	[CH2]C(=CC)c1nnnc(C(C)C)c1C(=O)OC + [NH2] (amino radical)	304
C-H	CC=C([CH]N)c1nnnc(C(C)C)c1C(=O)OC + [H] (hydrogen atom)	323
C-H	[CH2]C=C(CN)c1nnnc(C(C)C)c1C(=O)OC + [H] (hydrogen atom)	354
C-O	CC=C(CN)c1nnnc(C(C)C)c1C([O])=O + [CH3] (methyl radical)	369
C-C	CC=[C]c1nnnc(C(C)C)c1C(=O)OC + [CH2]N	371
C-H	CC=C(CN)c1nnnc([C](C)C)c1C(=O)OC + [H] (hydrogen atom)	372
C-O	CC=C(CN)c1nnnc(C(C)C)c1[C]=O + C[O] (methoxy radical)	411
C-C	CC=C(CN)c1nnn[c]c1C(=O)OC + C[CH]C (isopropyl radical)	413
C-C	CC=C(CN)c1[c]c(C(C)C)nnn1 + CO[C]=O	414
C-H	[CH2]OC(=O)c1c(C(=CC)CN)nnnc1C(C)C + [H] (hydrogen atom)	419
N-H	CC=C(C[NH])c1nnnc(C(C)C)c1C(=O)OC + [H] (hydrogen atom)	423
C-C	[CH3] (methyl radical) + [CH]=C(CN)c1nnnc(C(C)C)c1C(=O)OC	429
C-H	[CH2]C(C)c1nnnc(C(=CC)CN)c1C(=O)OC + [H] (hydrogen atom)	430
C-H	C[C]=C(CN)c1nnnc(C(C)C)c1C(=O)OC + [H] (hydrogen atom)	442
C-C	CC=[C]CN + COC(=O)c1[c]nnnc1C(C)C	460

### C#CCN=CC=C

bond	radicals formed	bond dissociation enthalpy (kJ/mol)
C-N	C#C[CH2] + C=CC=[N]	263
C-H	C#C[CH]N=CC=C + [H] (hydrogen atom)	318
C-H	C#CCN=[C]C=C + [H] (hydrogen atom)	412
C-C	[CH]=NCC#C + [CH]=C (vinyl radical)	438
C-C	[C]#C + [CH2]N=CC=C	440
C-H	C#CCN=C[C]=C + [H] (hydrogen atom)	442
C-H	[CH]=CC=NCC#C + [H] (hydrogen atom)	468
C-H	[C]#CCN=CC=C + [H] (hydrogen atom)	558